Reaction enthalpies from bond strengths, calculated (gas phase, 298.15 K, bond dissociation enthalpies in kcal/mol, from a machine-learned potential, ±0.5 kcal/mol)

COC1CCN(C2CC2)C1 + hydrogen fluoride (F) → fluoromethane (CF) + OC1CCN(C2CC2)C1; broken C-O in COC1CCN(C2CC2)C1 83.3, F-H in hydrogen fluoride (F) 136.3; formed C-F in fluoromethane (CF) 110.3, O-H in OC1CCN(C2CC2)C1 106.4; ΔH 219.6 - 216.7 = 2.9 kcal/mol

CC(C)(C)C1CCN(Cl)C1 + ammonia (N) → NCl + CC(C)(C)C1CCNC1; broken Cl-N in CC(C)(C)C1CCN(Cl)C1 56.2, N-H in ammonia (N) 107.2; formed Cl-N in NCl 61.3, N-H in CC(C)(C)C1CCNC1 91.7; ΔH 163.4 - 153.0 = 10.4 kcal/mol

CC(=O)C1=NNCC1 + chloromethane (CCl) → acetone (CC(C)=O) + ClC1=NNCC1; broken C-C in CC(=O)C1=NNCC1 100.4, C-Cl in chloromethane (CCl) 83.6; formed C-C in acetone (CC(C)=O) 84.2, C-Cl in ClC1=NNCC1 96.2; ΔH 184.0 - 180.4 = 3.6 kcal/mol

N#Cc1cccc2ccc(CN)cc12 + hydrogen fluoride (F) → NCF + 1-cyanonaphthalene (N#Cc1cccc2ccccc12); broken C-C in N#Cc1cccc2ccc(CN)cc12 96.5, F-H in hydrogen fluoride (F) 136.3; formed C-F in NCF 113.6, C-H in 1-cyanonaphthalene (N#Cc1cccc2ccccc12) 113.1; ΔH 232.8 - 226.7 = 6.1 kcal/mol